Computed positions (Å) and forces (kcal/mol/Å, ±0.2), distorted molecules. Atoms in the order of the SMILES, hydrogens last

ClC/C=C/C=C/C=C\Oc1ccccc1:

Energy above the relaxed shape: 69.9 kcal/mol

{"atoms": ["Cl", "C", "C", "C", "C", "C", "C", "C", "O", "C", "C", "C", "C", "C", "C", "H", "H", "H", "H", "H", "H", "H", "H", "H", "H", "H", "H", "H"],
 "positions": [[2.433, -1.015, 6.607], [2.844, 0.13, 5.381], [2.842, -0.466, 3.973], [2.015, -0.232, 3.082], [2.085, -0.757, 1.697], [1.29, -0.455, 0.707], [1.214, -1.031, -0.533], [0.448, -0.556, -1.601], [-0.374, 0.539, -1.529], [-1.469, 0.506, -2.185], [-2.102, -0.594, -2.681], [-3.329, -0.524, -3.489], [-3.723, 0.741, -3.897], [-3.078, 1.917, -3.251], [-1.992, 1.75, -2.679], [3.791, 0.438, 5.591], [2.076, 0.975, 5.427], [3.589, -1.305, 3.873], [1.343, 0.588, 3.219], [2.738, -1.613, 1.559], [0.524, 0.355, 0.914], [1.953, -1.712, -0.773], [0.447, -1.065, -2.542], [-1.779, -1.53, -2.421], [-3.806, -1.353, -3.739], [-4.667, 0.856, -4.382], [-3.532, 2.93, -3.672], [-1.467, 2.666, -2.233]],
 "forces": [[-8.9, -23.9, 19.6], [-75.8, 19.6, -57.0], [122.3, -72.4, 145.6], [-86.8, 48.9, -147.6], [29.3, -39.3, 58.1], [-75.2, 82.4, 34.2], [-43.3, 36.5, -91.5], [27.9, -23.2, 50.8], [81.9, -6.7, 58.5], [-89.4, 15.9, -97.8], [-52.5, 10.4, -19.4], [91.7, 118.0, 36.5], [0.5, 2.4, 56.8], [-200.7, 18.5, -180.7], [185.8, 38.9, 157.6], [56.9, 28.8, 15.6], [29.0, -23.1, 0.1], [-15.0, 22.9, -1.8], [-17.3, 6.8, 1.8], [8.2, 2.5, 0.9], [20.8, -19.8, -6.7], [24.6, -39.3, -15.3], [0.2, -1.4, -10.6], [17.7, -51.5, 15.7], [-43.8, -80.9, -27.4], [-6.7, 4.6, -12.0], [30.2, -46.1, 33.9], [-11.6, -29.5, -18.2]]}

CN(C)C/C(O)=C/c1ccc(C#N)cc1:

Energy above the relaxed shape: 108.4 kcal/mol

{"atoms": ["C", "N", "C", "C", "C", "O", "C", "C", "C", "C", "C", "C", "N", "C", "C", "H", "H", "H", "H", "H", "H", "H", "H", "H", "H", "H", "H", "H", "H"],
 "positions": [[-0.532, 3.296, -0.439], [0.758, 3.05, 0.036], [1.161, 4.33, 0.684], [0.781, 1.836, 1.001], [0.644, 0.708, 0.324], [1.355, 0.624, -0.938], [-0.092, -0.323, 0.784], [-0.431, -1.812, 0.222], [0.331, -2.107, -1.009], [0.069, -3.327, -1.458], [-0.65, -4.241, -0.825], [-0.926, -5.551, -1.306], [-1.207, -6.687, -1.7], [-1.376, -3.844, 0.277], [-1.173, -2.594, 0.809], [-0.683, 3.963, -1.276], [-0.815, 2.268, -0.928], [-1.274, 3.519, 0.262], [1.222, 4.988, -0.138], [2.271, 4.19, 1.078], [0.591, 4.636, 1.519], [1.768, 1.806, 1.755], [-0.08, 2.101, 1.758], [1.47, 1.547, -0.999], [-0.807, -0.15, 1.642], [0.982, -1.542, -1.509], [0.625, -3.641, -2.398], [-1.96, -4.66, 0.796], [-1.678, -2.351, 1.681]],
 "forces": [[-42.3, -96.2, -75.4], [54.2, 15.0, 51.7], [99.8, -64.2, 2.7], [19.6, 204.1, 137.3], [-20.5, -187.2, -112.8], [-32.9, -31.7, 66.6], [-61.8, -61.3, 7.6], [224.8, 258.5, -133.2], [-94.5, -31.1, 98.5], [94.5, -13.5, -119.9], [-75.2, -46.2, 39.6], [-29.2, -149.5, -58.4], [35.7, 141.0, 49.2], [-14.6, -72.8, 25.2], [-124.9, -131.6, 80.8], [20.2, 13.1, -1.3], [-5.6, 38.9, 18.6], [-25.6, 8.9, 37.1], [-4.1, 30.4, -10.0], [-49.3, 8.5, -16.7], [-25.7, 9.1, 16.5], [-47.1, 13.7, -54.3], [31.1, -26.4, -26.3], [21.9, 52.3, -26.5], [30.6, 5.7, -16.0], [48.6, 62.2, -30.3], [-19.0, 5.9, 26.1], [10.5, 31.2, -12.1], [-18.9, 13.2, 35.7]]}